Calculated bond dissociation enthalpies (gas phase, 298.15 K, ±0.02 eV)

**Cc1ccc(S)nn1**

| bond | radicals formed | bond dissociation enthalpy (eV) |
| --- | --- | --- |
| C-H | Cc1c[c]c(S)nn1 + [H] (hydrogen atom) | 4.825 |
| C-H | Cc1[c]cc(S)nn1 + [H] (hydrogen atom) | 4.811 |
| C-C | [CH3] (methyl radical) + Sc1cc[c]nn1 | 4.432 |
| C-H | [CH2]c1ccc(S)nn1 + [H] (hydrogen atom) | 3.950 |
| S-H | Cc1ccc([S])nn1 + [H] (hydrogen atom) | 3.755 |
| C-S | Cc1cc[c]nn1 + [SH] (sulfanyl radical) | 3.726 |

**Fc1ccc(Br)nn1**

| bond | radicals formed | bond dissociation enthalpy (eV) |
| --- | --- | --- |
| C-F | [F] (fluorine atom) + Brc1cc[c]nn1 | 5.429 |
| C-H | Fc1[c]cc(Br)nn1 + [H] (hydrogen atom) | 4.923 |
| C-H | Fc1c[c]c(Br)nn1 + [H] (hydrogen atom) | 4.913 |
| C-Br | Fc1cc[c]nn1 + [Br] (bromine atom) | 3.372 |

**Fc1ccc(Cl)nn1**

| bond | radicals formed | bond dissociation enthalpy (eV) |
| --- | --- | --- |
| C-F | [F] (fluorine atom) + Clc1cc[c]nn1 | 5.433 |
| C-H | Fc1[c]cc(Cl)nn1 + [H] (hydrogen atom) | 4.928 |
| C-H | Fc1c[c]c(Cl)nn1 + [H] (hydrogen atom) | 4.921 |
| C-Cl | Fc1cc[c]nn1 + [Cl] (chlorine atom) | 4.031 |